Isomers of C13H14O3 (computed, isolated molecules, 298.15 K, machine-learned potential, ±0.7 kcal/mol)

| isomer | enthalpy above the lowest of these (kcal/mol) |
| --- | --- |
| COc1ccc([C@H](O)Cc2ccco2)cc1 | 0.0 |
| CC#CC[C@H](OC(C)=O)Oc1ccccc1 | 6.8 |